**Calculated enthalpies of isomers (isolated molecules, 298.15 K)**

C6H8O3 (±0.8 kJ/mol):

isomer: ΔH relative to the lowest isomer listed (kJ/mol)
O=CC/C=C\C(=O)CO: 0.0
O=CC/C=C/C(=O)CO: 0.8

C7H13NO2 (±0.8 kJ/mol):

CC(C)C/N=C/CC(=O)O: 0.0
CC(C)C/N=C\CC(=O)O: 20.0

C10H14O2S (±1 kJ/mol):

C#C[C@@H]1C[C@@H](C(=O)O)CC[C@H]1SC: 0.0
C#C[C@@H]1C[C@@H](C(=O)O)CC[C@@H]1SC: 0.1
C#C[C@@H]1C[C@H](C(=O)O)CC[C@H]1SC: 2.2
C#C[C@@H]1C[C@H](C(=O)O)CC[C@@H]1SC: 4.5

C13H18 (±1 kJ/mol):

Cc1ccc([C@@H]2CC[C@H](C)C2)cc1: 0.0
Cc1ccc([C@@H]2CC[C@@H](C)C2)cc1: 0.4

C12H12O (±2 kJ/mol):

Cc1cccc2ccc(CO)cc12: 0.0
OCCc1ccc2ccccc2c1: 2.3
CCOc1cccc2ccccc12: 22.7
CC(=O)C#CCCc1ccccc1: 187.5
CC(=O)CC1=C[C@@H]1c1ccccc1: 249.0
C#CC[C@@H]1C[C@H]1/C=C/c1ccco1: 374.7

C18H29N3SSi (±1.4 kJ/mol):

C[Si](C)(C)[C@@]12CCSCN[C@@H]1CC[C@H](/N=C/c1cccnc1)C2: 0.0
C[Si](C)(C)[C@@]12CCSCN[C@H]1CC[C@@H](/N=C/c1cccnc1)C2: 5.5
C[Si](C)(C)[C@@]12CCSCN[C@@H]1CC[C@@H](/N=C/c1cccnc1)C2: 6.3
C[Si](C)(C)[C@@]12CCSCN[C@@H]1CC[C@H](/N=C\c1cccnc1)C2: 28.6

C8H14FN6O3P (±1.2 kJ/mol):

CP(C)[C@@]1(NO)CC[C@@](F)(C(=O)Nc2nnno2)N1: 0.0
CP(C)[C@@]1(NO)CC[C@](F)(C(=O)Nc2nnno2)N1: 1.4

C14H19NOS (±1.1 kJ/mol):

c1cc(CS[C@@]23CCCC[C@@H]2OCC3)ccn1: 0.0
c1cc(CS[C@@]23CCCC[C@H]2OCC3)ccn1: 14.3